**Bonds broken and formed (computed, isolated molecules, 298.15 K, bond dissociation enthalpies in kcal/mol, machine-learned potential, ±0.5 kcal/mol)**

NC(=O)c1nc(Cc2ccccc2)c[nH]1 + CCl -> CCc1c[nH]c(C(N)=O)n1 + Clc1ccccc1: ΔH 0.1 kcal/mol
  broken: C-C in NC(=O)c1nc(Cc2ccccc2)c[nH]1 92.7, C-Cl in CCl 83.6
  formed: C-C in CCc1c[nH]c(C(N)=O)n1 79.3, C-Cl in Clc1ccccc1 96.9

NC(=O)c1nc(F)c[nH]1 + ClCl -> Cl + NC(=O)c1nc(F)c(Cl)[nH]1: ΔH -23.8 kcal/mol
  broken: H-C in NC(=O)c1nc(F)c[nH]1 122.8, Cl-Cl in ClCl 57.8
  formed: H-Cl in Cl 103.0, C-Cl in NC(=O)c1nc(F)c(Cl)[nH]1 101.4

NCc1c[nH]c(C(F)(F)F)n1 + O -> OCc1c[nH]c(C(F)(F)F)n1 + N: ΔH 3.4 kcal/mol
  broken: C-N in NCc1c[nH]c(C(F)(F)F)n1 75.6, O-H in O 118.6
  formed: C-O in OCc1c[nH]c(C(F)(F)F)n1 83.6, N-H in N 107.2